## Tautomers, computed (gas phase, 298.15 K, ±0.5 kcal/mol)

tautomer A          tautomer B          ΔH (A to B) (kcal/mol)  ΔG (A to B) (kcal/mol)
C#CC1C=C(O)N(OC)C1  C#CC1CC(=O)N(OC)C1  -20.1                   -20.2